Bonds broken and formed (computed, gas phase, 298.15 K, bond dissociation enthalpies in kcal/mol, ±0.6 kcal/mol):

CSC(N)C(=O)NCC(C)(C)C + F → NF + CSCC(=O)NCC(C)(C)C: ΔH 54.2 kcal/mol
  broken: N-C in CSC(N)C(=O)NCC(C)(C)C 77.5, F-H in F 136.3
  formed: N-F in NF 69.7, C-H in CSCC(=O)NCC(C)(C)C 89.9

CSC(N)C(=O)NCC(N)=O + Cl → CSC(N)Cl + NC(=O)CNC=O: ΔH 11.5 kcal/mol
  broken: C-C in CSC(N)C(=O)NCC(N)=O 80.2, Cl-H in Cl 103.0
  formed: C-Cl in CSC(N)Cl 76.5, C-H in NC(=O)CNC=O 95.2

CSC(N)C(=O)NCCO + N → CSC(N)N + O=CNCCO: ΔH 12.6 kcal/mol
  broken: C-C in CSC(N)C(=O)NCCO 80.9, N-H in N 107.2
  formed: C-N in CSC(N)N 80.5, C-H in O=CNCCO 95.0

CSC(N)C(=O)NCCc1ccccc1 + O → CSC(N)C(=O)O + NCCc1ccccc1: ΔH 9.3 kcal/mol
  broken: C-N in CSC(N)C(=O)NCCc1ccccc1 100.5, O-H in O 118.6
  formed: C-O in CSC(N)C(=O)O 109.5, N-H in NCCc1ccccc1 100.3